## Electron affinities of radicals, calculated (isolated molecules, 298.15 K, machine-learned potential, ±2 kJ/mol)

radical	anion	electron affinity (kJ/mol)
CC(=O)CCC[CH]C#N	CC(=O)CCC[CH-]C#N	160
O=C1OCC[C]1C1CO1	O=C1OCC[C-]1C1CO1	190
C#CCOC(=O)CCC[O]	C#CCOC(=O)CCC[O-]	202
CC(=O)[CH]CCCC#N	CC(=O)[CH-]CCCC#N	205
C#CCOC(=O)[CH]CCO	C#CCOC(=O)[CH-]CCO	211
[CH2]C(=O)CCCCC#N	[CH2-]C(=O)CCCCC#N	220
CN(C)COC[O]	CN(C)COC[O-]	230
FC(F)(F)c1cccc2c1[N]C(C1CC1)=C2	FC(F)(F)c1cccc2cc(C3CC3)[n-]c12	272
O=C(O)[CH]C(=O)NCC(F)(F)F	O=C(O)[CH-]C(=O)NCC(F)(F)F	304
CC(=O)[N]C1CCCCC1NC(C)=O	CC(=O)[N-]C1CCCCC1NC(C)=O	317
O=C(C[N+](=O)[O-])[N]c1ccccc1	O=C(C[N+](=O)[O-])[N-]c1ccccc1	319
[C]#CCOC(=O)CCCO	[C-]#CCOC(=O)CCCO	332
O=C(O)CC(=O)[N]CC(F)(F)F	O=C(O)CC(=O)[N-]CC(F)(F)F	402
[O]C(=O)CC(=O)NCC(F)(F)F	O=C([O-])CC(=O)NCC(F)(F)F	421